## Enthalpies of homolysis, calculated (isolated molecules, 298.15 K, machine-learned potential, ±0.5 kcal/mol)

### CCc1nc(Br)c[nH]1

bond: radicals formed; enthalpy of homolysis (kcal/mol)
C-C: [CH3] + [CH2]c1nc(Br)c[nH]1; 77.4
C-Br: CCc1n[c]c[nH]1 + [Br]; 85.2
C-H: C[CH]c1nc(Br)c[nH]1 + [H]; 86.4
N-H: CCC1=NC(Br)=C[N]1 + [H]; 90.4
C-H: [CH2]Cc1nc(Br)c[nH]1 + [H]; 101.2
C-C: [CH2]C + Brc1c[nH][c]n1; 109.6
C-H: CCc1nc(Br)[c][nH]1 + [H]; 121.8

### CC(C)(C)c1cc([N+](=O)[O-])ccn1

C-N: CC(C)(C)c1c[c]ccn1 + O=[N+][O-]; 71.0
C-C: [CH3] + C[C](C)c1cc([N+](=O)[O-])ccn1; 75.6
C-C: C[C](C)C + O=[N+]([O-])c1c[c]ncc1; 97.9
C-H: [CH2]C(C)(C)c1cc([N+](=O)[O-])ccn1 + [H]; 102.5
C-H: CC(C)(C)c1cc([N+](=O)[O-])c[c]n1 + [H]; 107.6
C-H: CC(C)(C)c1[c]c([N+](=O)[O-])ccn1 + [H]; 114.7
C-H: CC(C)(C)c1cc([N+](=O)[O-])[c]cn1 + [H]; 116.6

### Sc1cc(Cl)on1

S-H: [S]c1cc(Cl)on1 + [H]; 84.9
C-S: [SH] + Clc1c[c]no1; 91.7
C-Cl: Sc1c[c]on1 + [Cl]; 99.2
C-H: Sc1[c]c(Cl)on1 + [H]; 122.9

### CC(=O)Oc1cc(N)nc(C=O)n1

C-O: C[C]=O + Nc1cc([O])nc(C=O)n1; 85.9
C-H: CC(=O)Oc1cc(N)nc([C]=O)n1 + [H]; 91.7
C-C: CC(=O)Oc1cc(N)n[c]n1 + [CH]=O; 91.8
C-C: [CH3] + Nc1cc(O[C]=O)nc(C=O)n1; 92.8
C-H: [CH2]C(=O)Oc1cc(N)nc(C=O)n1 + [H]; 98.4
C-O: CC([O])=O + Nc1c[c]nc(C=O)n1; 99.2
N-H: CC(=O)Oc1cc([NH])nc(C=O)n1 + [H]; 102.5
C-N: CC(=O)Oc1c[c]nc(C=O)n1 + [NH2]; 109.9
C-H: CC(=O)Oc1[c]c(N)nc(C=O)n1 + [H]; 114.1